Reaction energies, computed (gas phase, 298.15 K, from a machine-learned potential, ±3 kJ/mol):

| reaction | type | reaction enthalpy (kJ/mol) | ΔG (kJ/mol) | log10 K |
| --- | --- | --- | --- | --- |
| C#Cc1cccc(C(=O)O)c1 + methane (C) -> C#Cc1cccc(C)c1 + formic acid (O=CO) | exchange of groups with methane | 39.5 | 28.1 | -4.9 |
| C#Cc1cccc(C(=O)O)c1 -> ethynylbenzene (C#Cc1ccccc1) + carbon dioxide (O=C=O) | loss of carbon dioxide | -18.5 | -61.4 | 10.8 |
| C#Cc1cccc(C(N)=O)c1 + chlorine (ClCl) -> C#Cc1cc(C(N)=O)ccc1Cl + hydrogen chloride (Cl) | chlorination of the aromatic ring | -117.6 | -115.3 | 20.2 |
| C#Cc1cccc(C(N)=O)c1 + hydrogen ([H][H]) -> C=Cc1cccc(C(N)=O)c1 | hydrogenation of the C#C bond to C=C | -171.7 | -135.3 | 23.7 |
| C#Cc1cccc(C=O)c1 + methylamine (CN) -> C#Cc1cccc(C=NC)c1 + water (O) | imine formation with methylamine | -23.2 | -18.2 | 3.2 |
| C#Cc1cccc(C=O)c1 + water (O) -> C#Cc1cccc(C(O)O)c1 | hydration of the carbonyl group | -15.2 | 32.3 | -5.7 |
| C#Cc1cccc(CC)c1 + nitric acid (O[N+](=O)[O-]) -> C#Cc1ccc([N+](=O)[O-])c(CC)c1 + water (O) | nitration of the aromatic ring with nitric acid | -116.5 | -109.0 | 19.1 |
| C#Cc1cccc(CC)c1 + chlorine (ClCl) -> C#Cc1cccc(CCCl)c1 + hydrogen chloride (Cl) | chlorination of a saturated carbon | -119.9 | -118.1 | 20.7 |
| C#Cc1cccc(CCl)c1 + nitric acid (O[N+](=O)[O-]) -> C#Cc1cc(CCl)cc([N+](=O)[O-])c1 + water (O) | nitration of the aromatic ring with nitric acid | -120.9 | -114.9 | 20.1 |
| C#Cc1cccc(CCl)c1 + methane (C) -> acetylene (C#C) + Cc1cccc(CCl)c1 | exchange of groups with methane | 32.2 | 29.2 | -5.1 |
| C#Cc1cccc(CO)c1 -> C#Cc1cccc(C=O)c1 + hydrogen ([H][H]) | loss of hydrogen from the alcohol | 59.4 | 24.5 | -4.3 |
| C#Cc1cccc(CO)c1 + chlorine (ClCl) -> C#Cc1cccc(CO)c1Cl + hydrogen chloride (Cl) | chlorination of the aromatic ring | -119.9 | -115.7 | 20.3 |
| C#Cc1cccc(OC(C)=O)c1 + water (O) -> C#Cc1cccc(O)c1 + acetic acid (CC(=O)O) | hydrolysis of the C(=O)-O bond | -10.0 | -15.1 | 2.7 |
| C#Cc1cccc(OC(C)=O)c1 + methane (C) -> acetylene (C#C) + CC(=O)Oc1cccc(C)c1 | exchange of groups with methane | 31.7 | 28.2 | -4.9 |
| C#Cc1cccc(P(C)C)c1 + nitric acid (O[N+](=O)[O-]) -> C#Cc1cc(P(C)C)ccc1[N+](=O)[O-] + water (O) | nitration of the aromatic ring with nitric acid | -106.6 | -100.0 | 17.5 |
| C#Cc1cccc(P(C)C)c1 + nitric acid (O[N+](=O)[O-]) -> C#Cc1ccc([N+](=O)[O-])c(P(C)C)c1 + water (O) | nitration of the aromatic ring with nitric acid | -116.7 | -107.8 | 18.9 |